Bond strengths, computed (gas phase, 298.15 K, ±0.02 eV)

C#CC1C=COC=C1:

{"bond": "C-C", "radicals_formed": "[C]#C + [CH]1C=COC=C1", "bond_dissociation_enthalpy_ev": 4.210}
{"bond": "C-H", "radicals_formed": "[C]#CC1C=COC=C1 + [H] (hydrogen atom)", "bond_dissociation_enthalpy_ev": 5.763}
{"bond": "C-H", "radicals_formed": "C#C[C]1C=COC=C1 + [H] (hydrogen atom)", "bond_dissociation_enthalpy_ev": 2.867}
{"bond": "C-H", "radicals_formed": "C#CC1[C]=COC=C1 + [H] (hydrogen atom)", "bond_dissociation_enthalpy_ev": 4.960}
{"bond": "C-H", "radicals_formed": "C#CC1C=[C]OC=C1 + [H] (hydrogen atom)", "bond_dissociation_enthalpy_ev": 4.935}

O=[N+]([O-])c1nnco1:

{"bond": "C-H", "radicals_formed": "O=[N+]([O-])c1nn[c]o1 + [H] (hydrogen atom)", "bond_dissociation_enthalpy_ev": 5.305}
{"bond": "C-N", "radicals_formed": "O=[N+][O-] + [c]1nnco1", "bond_dissociation_enthalpy_ev": 2.892}

NCCOC=CS:

{"bond": "C-N", "radicals_formed": "[NH2] (amino radical) + [CH2]COC=CS", "bond_dissociation_enthalpy_ev": 3.785}
{"bond": "C-C", "radicals_formed": "[CH2]N + [CH2]OC=CS", "bond_dissociation_enthalpy_ev": 3.526}
{"bond": "C-O", "radicals_formed": "[CH2]CN + [O]C=CS", "bond_dissociation_enthalpy_ev": 2.379}
{"bond": "C-O", "radicals_formed": "NCC[O] + [CH]=CS", "bond_dissociation_enthalpy_ev": 4.352}
{"bond": "C-S", "radicals_formed": "[CH]=COCCN + [SH] (sulfanyl radical)", "bond_dissociation_enthalpy_ev": 3.824}
{"bond": "N-H", "radicals_formed": "[NH]CCOC=CS + [H] (hydrogen atom)", "bond_dissociation_enthalpy_ev": 4.382}
{"bond": "C-H", "radicals_formed": "N[CH]COC=CS + [H] (hydrogen atom)", "bond_dissociation_enthalpy_ev": 3.939}
{"bond": "C-H", "radicals_formed": "NC[CH]OC=CS + [H] (hydrogen atom)", "bond_dissociation_enthalpy_ev": 4.181}
{"bond": "C-H", "radicals_formed": "NCCO[C]=CS + [H] (hydrogen atom)", "bond_dissociation_enthalpy_ev": 4.679}
{"bond": "C-H", "radicals_formed": "NCCOC=[C]S + [H] (hydrogen atom)", "bond_dissociation_enthalpy_ev": 4.679}
{"bond": "S-H", "radicals_formed": "NCCOC=C[S] + [H] (hydrogen atom)", "bond_dissociation_enthalpy_ev": 3.280}

C#CCC(C)(C)C(N)=O:

{"bond": "C-C", "radicals_formed": "[C]#C + [CH2]C(C)(C)C(N)=O", "bond_dissociation_enthalpy_ev": 5.424}
{"bond": "C-C", "radicals_formed": "C#C[CH2] + C[C](C)C(N)=O", "bond_dissociation_enthalpy_ev": 3.042}
{"bond": "C-C", "radicals_formed": "C#CC[C](C)C(N)=O + [CH3] (methyl radical)", "bond_dissociation_enthalpy_ev": 3.574}
{"bond": "C-C", "radicals_formed": "C#CC[C](C)C + N[C]=O", "bond_dissociation_enthalpy_ev": 3.668}
{"bond": "C-N", "radicals_formed": "C#CCC(C)(C)[C]=O + [NH2] (amino radical)", "bond_dissociation_enthalpy_ev": 4.229}
{"bond": "C-H", "radicals_formed": "[C]#CCC(C)(C)C(N)=O + [H] (hydrogen atom)", "bond_dissociation_enthalpy_ev": 5.764}
{"bond": "C-H", "radicals_formed": "C#C[CH]C(C)(C)C(N)=O + [H] (hydrogen atom)", "bond_dissociation_enthalpy_ev": 3.842}
{"bond": "C-H", "radicals_formed": "C#CCC([CH2])(C)C(N)=O + [H] (hydrogen atom)", "bond_dissociation_enthalpy_ev": 4.380}
{"bond": "N-H", "radicals_formed": "C#CCC(C)(C)C([NH])=O + [H] (hydrogen atom)", "bond_dissociation_enthalpy_ev": 4.820}

OC=Cc1ccncc1:

{"bond": "C-O", "radicals_formed": "[OH] (hydroxyl radical) + [CH]=Cc1ccncc1", "bond_dissociation_enthalpy_ev": 4.748}
{"bond": "C-C", "radicals_formed": "[CH]=CO + [c]1ccncc1", "bond_dissociation_enthalpy_ev": 5.082}
{"bond": "O-H", "radicals_formed": "[O]C=Cc1ccncc1 + [H] (hydrogen atom)", "bond_dissociation_enthalpy_ev": 3.434}
{"bond": "C-H", "radicals_formed": "O[C]=Cc1ccncc1 + [H] (hydrogen atom)", "bond_dissociation_enthalpy_ev": 4.722}
{"bond": "C-H", "radicals_formed": "OC=[C]c1ccncc1 + [H] (hydrogen atom)", "bond_dissociation_enthalpy_ev": 4.639}
{"bond": "C-H", "radicals_formed": "OC=Cc1[c]cncc1 + [H] (hydrogen atom)", "bond_dissociation_enthalpy_ev": 4.717}
{"bond": "C-H", "radicals_formed": "OC=Cc1c[c]ncc1 + [H] (hydrogen atom)", "bond_dissociation_enthalpy_ev": 4.652}

CN(C)C=CC=CC=O:

{"bond": "C-N", "radicals_formed": "[CH3] (methyl radical) + C[N]C=CC=CC=O", "bond_dissociation_enthalpy_ev": 2.779}
{"bond": "C-N", "radicals_formed": "C[N]C + [CH]=CC=CC=O", "bond_dissociation_enthalpy_ev": 4.343}
{"bond": "C-C", "radicals_formed": "[CH]=CN(C)C + [CH]=CC=O", "bond_dissociation_enthalpy_ev": 5.325}
{"bond": "C-C", "radicals_formed": "[CH]=CC=CN(C)C + [CH]=O (formyl radical)", "bond_dissociation_enthalpy_ev": 4.405}
{"bond": "C-H", "radicals_formed": "[CH2]N(C)C=CC=CC=O + [H] (hydrogen atom)", "bond_dissociation_enthalpy_ev": 3.932}
{"bond": "C-H", "radicals_formed": "CN(C)[C]=CC=CC=O + [H] (hydrogen atom)", "bond_dissociation_enthalpy_ev": 4.634}
{"bond": "C-H", "radicals_formed": "CN(C)C=[C]C=CC=O + [H] (hydrogen atom)", "bond_dissociation_enthalpy_ev": 4.547}
{"bond": "C-H", "radicals_formed": "CN(C)C=C[C]=CC=O + [H] (hydrogen atom)", "bond_dissociation_enthalpy_ev": 4.526}
{"bond": "C-H", "radicals_formed": "CN(C)C=CC=[C]C=O + [H] (hydrogen atom)", "bond_dissociation_enthalpy_ev": 4.915}
{"bond": "C-H", "radicals_formed": "CN(C)C=CC=C[C]=O + [H] (hydrogen atom)", "bond_dissociation_enthalpy_ev": 3.894}